Calculated reaction enthalpies from bond strengths (isolated molecules, 298.15 K, bond dissociation enthalpies in kJ/mol, ±2 kJ/mol):

CCc1c[nH]c2cc(S(C)(=O)=O)ccc12 + bromine, BrBr -> hydrogen bromide, Br + CS(=O)(=O)c1ccc2c(CCBr)c[nH]c2c1
Broken: H-C in CCc1c[nH]c2cc(S(C)(=O)=O)ccc12 424.8, Br-Br in bromine, BrBr 192.5
Formed: H-Br in hydrogen bromide, Br 364.7, C-Br in CS(=O)(=O)c1ccc2c(CCBr)c[nH]c2c1 299.3
ΔH = 617.3 - 664.0 = -46.7 kJ/mol

CCc1ccc2nc(Br)[nH]c2c1 + chlorine, ClCl -> chloromethane, CCl + ClCc1ccc2nc(Br)[nH]c2c1
Broken: C-C in CCc1ccc2nc(Br)[nH]c2c1 322.7, Cl-Cl in chlorine, ClCl 242.0
Formed: C-Cl in chloromethane, CCl 349.7, C-Cl in ClCc1ccc2nc(Br)[nH]c2c1 298.1
ΔH = 564.7 - 647.8 = -83.1 kJ/mol

CC#CCBr + chlorine, ClCl -> CC#CCl + ClCBr
Broken: C-C in CC#CCBr 509.7, Cl-Cl in chlorine, ClCl 242.0
Formed: C-Cl in CC#CCl 458.8, C-Cl in ClCBr 332.8
ΔH = 751.7 - 791.6 = -39.9 kJ/mol